Geometry, computed (gas phase, Å, at the energy minimum):

**CP(C)[C@H]1CS[C@H](C#N)C[C@@H]2CCCS[C@]21P(C)C, C14H25NP2S2**

44
CP(C)[C@H]1CS[C@H](C#N)C[C@@H]2CCCS[C@]21P(C)C C14H25NP2S2
C 3.6198 1.0336 -0.6387
P 2.4500 -0.3626 -0.8923
C 2.3907 -0.3408 -2.7296
C 0.8783 0.5149 -0.3465
C 0.4691 1.6792 -1.2583
S 0.0492 3.2203 -0.3954
C -1.4922 2.8341 0.5050
C -1.6589 3.9172 1.4754
N -1.7942 4.7534 2.2629
C -1.5122 1.4701 1.2022
C -1.6117 0.3303 0.1734
C -2.8393 -0.5430 0.4551
C -3.1429 -1.5310 -0.6620
C -1.9811 -2.4739 -0.9166
S -0.4787 -1.5917 -1.3982
C -0.2796 -0.4544 0.0193
P 0.0131 -1.4362 1.6392
C 1.4001 -0.5631 2.4812
C 0.9405 -2.9388 1.1378
H 3.7215 1.2404 0.4265
H 3.3212 1.9520 -1.1470
H 4.5966 0.7337 -1.0175
H 3.3768 -0.6491 -3.0783
H 1.6621 -1.0602 -3.0955
H 2.1720 0.6401 -3.1520
H 1.2140 0.9725 0.5868
H 1.3236 2.0205 -1.8434
H -0.2981 1.3957 -1.9770
H -2.3306 2.8869 -0.1925
H -0.6339 1.3838 1.8418
H -2.3806 1.4486 1.8629
H -1.8016 0.7833 -0.8040
H -3.6954 0.1244 0.5807
H -2.7057 -1.0724 1.4003
H -4.0279 -2.1160 -0.4026
H -3.3670 -0.9880 -1.5831
H -1.7800 -3.0865 -0.0362
H -2.1865 -3.1445 -1.7504
H 1.1204 0.4445 2.7845
H 1.5976 -1.1310 3.3913
H 2.3165 -0.5320 1.8914
H 1.8111 -2.7136 0.5262
H 0.2963 -3.6348 0.6063
H 1.2578 -3.4160 2.0670

Rotational constants (GHz): 0.324, 0.250, 0.196

**CP(C)[C@H]1CS[C@H](C#N)C[C@@H]2CCCS[C@@]21P(C)C, C14H25NP2S2**

44
CP(C)[C@H]1CS[C@H](C#N)C[C@@H]2CCCS[C@@]21P(C)C C14H25NP2S2
C 1.2490 -3.1202 -1.5227
P 1.6347 -1.3316 -1.7690
C 1.1669 -1.1853 -3.5392
C 0.1411 -0.4522 -1.0265
C -1.1193 -1.3205 -1.0923
S -2.6928 -0.4657 -1.3512
C -3.1453 0.0715 0.3345
C -3.9829 1.2658 0.1940
N -4.6625 2.1979 0.1050
C -1.9892 0.2812 1.3284
C -0.7317 1.0601 0.8852
C -1.1052 2.2466 -0.0189
C 0.0845 3.0732 -0.5204
C 1.2915 2.9042 0.3767
S 1.9462 1.2200 0.2582
C 0.4318 0.1660 0.3688
P 0.7361 -1.2220 1.6385
C 0.8049 -0.2623 3.2022
C 2.5343 -1.5848 1.5321
H 2.0969 -3.6888 -1.9052
H 1.1439 -3.3480 -0.4621
H 0.3517 -3.4552 -2.0428
H 0.1338 -1.4796 -3.7352
H 1.8255 -1.8233 -4.1283
H 1.3111 -0.1566 -3.8671
H 0.0066 0.3901 -1.7134
H -1.0838 -1.9524 -1.9793
H -1.1910 -1.9918 -0.2370
H -3.7925 -0.6978 0.7581
H -1.7053 -0.7081 1.6881
H -2.4276 0.8015 2.1834
H -0.3439 1.4943 1.8085
H -1.7670 2.8854 0.5694
H -1.6881 1.9059 -0.8723
H 0.3665 2.7642 -1.5282
H -0.1996 4.1253 -0.5758
H 1.0640 3.1625 1.4117
H 2.1236 3.5291 0.0539
H 1.4287 0.6268 3.0891
H -0.1868 0.0202 3.5494
H 1.2520 -0.9099 3.9564
H 2.7388 -2.3089 2.3222
H 2.8091 -2.0317 0.5806
H 3.1413 -0.6952 1.6925

Rotational constants (GHz): 0.346, 0.245, 0.210

**CP(C)[C@H]1CS[C@H](S(N)(=O)=O)CN([C@H](O)[C@@H]2CCCCCO2)C1, C14H29N2O4PS2**

52
CP(C)[C@H]1CS[C@H](S(N)(=O)=O)CN([C@H](O)[C@@H]2CCCCCO2)C1 C14H29N2O4PS2
C -2.9775 1.0903 -4.3662
P -1.5513 1.7763 -3.4294
C -2.5062 2.6678 -2.1333
C -1.0597 0.2695 -2.4508
C -0.6301 -0.8344 -3.4088
S -0.1039 -2.3868 -2.6305
C 1.4782 -1.8183 -1.9855
S 2.6828 -3.1376 -2.0593
N 1.8666 -4.3986 -1.3963
O 3.7340 -2.8102 -1.1464
O 2.9543 -3.4118 -3.4312
C 1.4014 -1.2236 -0.5730
N 0.2899 -0.3291 -0.4291
C -0.4197 -0.2726 0.8061
O -1.8062 -0.1928 0.5274
C -0.0291 0.9063 1.7130
C 1.3998 0.7809 2.2357
C 1.5512 -0.1062 3.4734
C 1.2943 0.6529 4.7748
C -0.1543 1.0722 4.9979
C -0.7900 1.7966 3.8254
O -1.0110 0.9019 2.7423
C 0.0291 0.6719 -1.4391
H -2.6338 0.4753 -5.1960
H -3.6367 0.4997 -3.7269
H -3.5455 1.9204 -4.7858
H -1.8369 3.1291 -1.4090
H -3.1928 2.0021 -1.6082
H -3.0744 3.4660 -2.6106
H -1.9220 -0.0737 -1.8757
H 0.1718 -0.4996 -4.0722
H -1.4673 -1.1353 -4.0383
H 1.8813 -1.0887 -2.6914
H 1.5459 -5.0563 -2.0919
H 2.4064 -4.8268 -0.6590
H 1.2780 -2.0381 0.1435
H 2.3744 -0.7575 -0.3725
H -0.1946 -1.1991 1.3482
H -2.2121 0.1519 1.3312
H -0.1273 1.8342 1.1355
H 1.7946 1.7723 2.4678
H 2.0126 0.4039 1.4161
H 2.5694 -0.4965 3.4982
H 0.8855 -0.9702 3.4076
H 1.6130 0.0402 5.6198
H 1.9318 1.5423 4.7806
H -0.2148 1.7149 5.8795
H -0.7680 0.1920 5.2017
H -1.7695 2.1791 4.1113
H -0.1830 2.6462 3.4976
H 0.9566 0.9135 -1.9695
H -0.2852 1.5942 -0.9487

Rotational constants (GHz): 0.213, 0.151, 0.096

**CP(C)[C@H]1CS[C@H]2CCNC[C@]2(O[C@H](C(=O)O)c2ncno2)C1, C14H22N3O4PS**

45
CP(C)[C@H]1CS[C@H]2CCNC[C@]2(O[C@H](C(=O)O)c2ncno2)C1 C14H22N3O4PS
C 0.3162 -1.7154 3.5252
P -1.3874 -2.0783 2.9415
C -1.1322 -3.7875 2.3155
C -1.4504 -1.1216 1.3439
C -1.4105 0.3675 1.6713
S -1.9162 1.3841 0.2529
C -1.3287 0.3413 -1.1101
C -1.2196 1.1920 -2.3761
C -0.6245 0.3772 -3.5140
N 0.6657 -0.1545 -3.0846
C 0.4927 -1.1181 -2.0080
C -0.0659 -0.4522 -0.7467
O 0.9514 0.3185 -0.0685
C 1.5739 1.4418 -0.6717
C 3.0885 1.3540 -0.4149
O 3.8358 2.2308 -0.7341
O 3.4852 0.2161 0.1594
C 1.0469 2.7169 -0.1023
N 0.6200 3.7579 -0.7406
C 0.2714 4.5848 0.2984
N 0.4695 4.0978 1.4885
O 1.0090 2.8331 1.2254
C -0.4147 -1.5328 0.2872
H 0.3873 -0.6784 3.8495
H 0.5148 -2.3466 4.3913
H 1.0862 -1.9085 2.7770
H -2.0066 -4.1044 1.7470
H -0.2430 -3.8895 1.6927
H -1.0342 -4.4550 3.1710
H -2.4506 -1.3354 0.9528
H -0.4158 0.6768 1.9860
H -2.1179 0.6004 2.4671
H -2.0840 -0.4286 -1.3026
H -0.6126 2.0785 -2.1963
H -2.2171 1.5407 -2.6484
H -1.3205 -0.4275 -3.7966
H -0.4705 1.0098 -4.3864
H 1.1469 -0.5881 -3.8601
H -0.2031 -1.9228 -2.2898
H 1.4541 -1.5750 -1.7664
H 1.4449 1.4498 -1.7515
H 2.6722 -0.2804 0.3490
H -0.1420 5.5689 0.1647
H 0.5257 -1.8295 0.7558
H -0.7906 -2.4083 -0.2434

Rotational constants (GHz): 0.302, 0.184, 0.173

**CP(C)[C@H]1CS[C@H]2CCNC[C@]2(O[C@@H](C(=O)O)c2ncno2)C1, C14H22N3O4PS**

45
CP(C)[C@H]1CS[C@H]2CCNC[C@]2(O[C@@H](C(=O)O)c2ncno2)C1 C14H22N3O4PS
C 2.6768 0.3803 -2.4331
P 1.5664 -0.9191 -3.1041
C 0.4610 0.1347 -4.1275
C 0.4609 -1.2781 -1.6517
C 1.2594 -1.9954 -0.5690
S 0.1647 -2.8871 0.5713
C -1.3187 -1.8435 0.4762
C -2.1485 -2.0868 1.7332
C -3.4134 -1.2357 1.7102
N -3.1408 0.1851 1.5220
C -2.3461 0.4086 0.3330
C -1.0122 -0.3584 0.2736
O -0.1776 -0.0103 1.4026
C 0.2360 1.3164 1.5386
C 0.1452 1.7310 3.0087
O 0.9973 2.3429 3.5876
O -1.0249 1.3727 3.5600
C 1.6466 1.5499 1.0870
N 2.0845 2.5605 0.4063
C 3.4300 2.2867 0.3549
N 3.7943 1.1860 0.9440
O 2.5868 0.6796 1.4447
C -0.3218 -0.0937 -1.0782
H 2.1404 1.2437 -2.0366
H 3.3243 0.7204 -3.2416
H 3.3146 -0.0366 -1.6538
H -0.4124 -0.4415 -4.4336
H 0.1325 1.0376 -3.6118
H 0.9979 0.4257 -5.0297
H -0.2528 -2.0024 -2.0598
H 1.8694 -1.2915 -0.0031
H 1.9155 -2.7485 -1.0053
H -1.9036 -2.1529 -0.3953
H -1.5452 -1.8340 2.6060
H -2.4009 -3.1472 1.7999
H -4.0652 -1.5600 0.8937
H -3.9721 -1.3611 2.6367
H -2.6395 0.5358 2.3283
H -2.1732 1.4803 0.2081
H -2.9326 0.0946 -0.5351
H -0.3845 2.0224 0.9795
H -1.0075 1.6979 4.4698
H 4.1487 2.9157 -0.1407
H 0.3314 0.7760 -0.9710
H -1.0912 0.1993 -1.7950

Rotational constants (GHz): 0.268, 0.228, 0.155

**CP(C)[C@H]1CS[C@@H]2CCNC[C@]2(O[C@H](C(=O)O)c2ncno2)C1, C14H22N3O4PS**

45
CP(C)[C@H]1CS[C@@H]2CCNC[C@]2(O[C@H](C(=O)O)c2ncno2)C1 C14H22N3O4PS
C -3.1704 -1.3729 2.3290
P -1.5066 -2.0278 2.7477
C -1.4007 -3.4021 1.5341
C -0.4217 -0.7515 1.9360
C 1.0252 -1.0336 2.3654
S 2.2808 -0.3735 1.2257
C 1.4085 1.0552 0.5418
C 1.2684 2.2091 1.5351
C 0.7306 3.4616 0.8356
N -0.1609 3.0628 -0.2644
C -0.9153 1.8629 0.0736
C 0.0389 0.6840 -0.1037
O 0.1022 0.6021 -1.5414
C 1.2508 0.0622 -2.1505
C 2.0863 1.1698 -2.8123
O 3.0107 0.9002 -3.5268
O 1.7400 2.4163 -2.5041
C 0.8092 -0.9469 -3.1570
N 0.8453 -2.2367 -3.0420
C 0.2453 -2.6271 -4.2143
N -0.1376 -1.6572 -4.9926
O 0.2418 -0.5143 -4.2815
C -0.5452 -0.6229 0.4218
H -3.9186 -2.0909 2.6634
H -3.3417 -0.4413 2.8679
H -3.3107 -1.2016 1.2612
H -0.3809 -3.7839 1.4892
H -2.0406 -4.2136 1.8791
H -1.7139 -3.1096 0.5320
H -0.7388 0.1882 2.3988
H 1.2206 -2.1076 2.3782
H 1.2008 -0.6592 3.3717
H 2.0848 1.4017 -0.2407
H 0.6103 1.9120 2.3520
H 2.2409 2.4174 1.9769
H 0.2199 4.0944 1.5682
H 1.5545 4.0363 0.4124
H -0.7787 3.8227 -0.5105
H -1.7327 1.7342 -0.6337
H -1.3369 1.8824 1.0857
H 1.8920 -0.4670 -1.4426
H 0.9589 2.4404 -1.9079
H 0.0927 -3.6549 -4.4933
H -0.0208 -1.4506 -0.0605
H -1.5866 -0.6694 0.0972

Rotational constants (GHz): 0.287, 0.183, 0.140